Conformers, calculated (isolated molecules, atoms numbered as in the SMILES, hydrogens last, ±0.4 kJ/mol)

CO[C@@H](N)c1sc(NC[C@@H]2CCOCNC2)c(Br)c1CC(C)=O

conformer: shape | energy above the lowest (kJ/mol)
1: C1-O2-C3-N4 164°; O2-C3-N4-H28 71°; O2-C3-C5-S6 136°; S6-C7-N8-C9 45°; C7-N8-C9-C10 60° | 0.0
2: C1-O2-C3-N4 164°; O2-C3-N4-H28 65°; O2-C3-C5-S6 -37°; S6-C7-N8-C9 41°; C7-N8-C9-C10 61° | 0.8
3: C1-O2-C3-N4 169°; O2-C3-N4-H28 62°; O2-C3-C5-S6 128°; S6-C7-N8-C9 44°; C7-N8-C9-C10 59°; hydrogen bond N4-H···O23 2.09 Å | 3.4
4: C1-O2-C3-N4 153°; O2-C3-N4-H28 73°; O2-C3-C5-S6 -11°; S6-C7-N8-C9 -26°; C7-N8-C9-C10 -174° | 4.3
5: C1-O2-C3-N4 173°; O2-C3-N4-H28 -60°; O2-C3-C5-S6 -54°; S6-C7-N8-C9 55°; C7-N8-C9-C10 75° | 6.4

CO[C@@H](N)c1sc(NC[C@H]2CCOCNC2)c(Br)c1CC(C)=O

1: C1-O2-C3-N4 160°; O2-C3-N4-H28 67°; O2-C3-C5-S6 -26°; S6-C7-N8-C9 56°; C7-N8-C9-C10 73° | 0.0
2: C1-O2-C3-N4 162°; O2-C3-N4-H28 -50°; O2-C3-C5-S6 -28°; S6-C7-N8-C9 45°; C7-N8-C9-C10 58° | 1.2
3: C1-O2-C3-N4 171°; O2-C3-N4-H28 173°; O2-C3-C5-S6 125°; S6-C7-N8-C9 24°; C7-N8-C9-C10 -167° | 6.2
4: C1-O2-C3-N4 169°; O2-C3-N4-H28 40°; O2-C3-C5-S6 -57°; S6-C7-N8-C9 -21°; C7-N8-C9-C10 179°; hydrogen bond N8-H···N15 2.08 Å | 9.6
5: C1-O2-C3-N4 -60°; O2-C3-N4-H28 -57°; O2-C3-C5-S6 -122°; S6-C7-N8-C9 -22°; C7-N8-C9-C10 -176° | 10.3

C#CCCOCOCB(O)O

1: C2-C3-C4-O5 -67°; C3-C4-O5-C6 165°; C4-O5-C6-O7 -67°; O5-C6-O7-C8 -64°; C6-O7-C8-B9 176°; hydrogen bond O10-H···O7 2.15 Å | 0.0
2: C2-C3-C4-O5 -67°; C3-C4-O5-C6 169°; C4-O5-C6-O7 65°; O5-C6-O7-C8 66°; C6-O7-C8-B9 -180°; hydrogen bond O11-H···O7 2.15 Å | 2.1
3: C2-C3-C4-O5 -61°; C3-C4-O5-C6 -80°; C4-O5-C6-O7 -67°; O5-C6-O7-C8 -66°; C6-O7-C8-B9 179°; hydrogen bond O11-H···O7 2.16 Å | 7.0